**Computed conformers (isolated molecules, atoms numbered as in the SMILES, hydrogens last, from a machine-learned potential, ±0.4 kJ/mol)**

O=C(O)[C@@H]1C(=O)N[C@@H]1CO:

{"conformer": "1", "shape": "O1-C2-O3-H11 -172°; O1-C2-C4-C5 144°; N7-C8-C9-O10 -178°; C8-C9-O10-H17 72°; hydrogen bond O3-H···O6 2.01 Å; hydrogen bond O10-H···O1 1.96 Å", "relative_energy_kj_per_mol": 0.0}
{"conformer": "2", "shape": "O1-C2-O3-H11 -170°; O1-C2-C4-C5 143°; N7-C8-C9-O10 -51°; C8-C9-O10-H17 -97°; hydrogen bond O3-H···O6 2.00 Å; hydrogen bond O10-H···O1 2.26 Å", "relative_energy_kj_per_mol": 4.9}
{"conformer": "3", "shape": "O1-C2-O3-H11 -3°; O1-C2-C4-C5 78°; N7-C8-C9-O10 -40°; C8-C9-O10-H17 -75°; hydrogen bond O10-H···O1 1.90 Å", "relative_energy_kj_per_mol": 7.0}
{"conformer": "4", "shape": "O1-C2-O3-H11 -174°; O1-C2-C4-C5 148°; N7-C8-C9-O10 61°; C8-C9-O10-H17 87°; hydrogen bond O3-H···O6 2.02 Å", "relative_energy_kj_per_mol": 13.1}

O=C(O)[C@@H]1C(=O)N[C@H]1O:

{"conformer": "1", "shape": "O1-C2-O3-H10 -2°; O1-C2-C4-C5 75°; N7-C8-O9-H14 47°", "relative_energy_kj_per_mol": 0.0}
{"conformer": "2", "shape": "O1-C2-O3-H10 2°; O1-C2-C4-C5 -122°; N7-C8-O9-H14 49°", "relative_energy_kj_per_mol": 3.4}
{"conformer": "3", "shape": "O1-C2-O3-H10 -2°; O1-C2-C4-C5 81°; N7-C8-O9-H14 -153°", "relative_energy_kj_per_mol": 5.1}
{"conformer": "4", "shape": "O1-C2-O3-H10 -172°; O1-C2-C4-C5 142°; N7-C8-O9-H14 -163°; hydrogen bond O3-H···O6 2.09 Å", "relative_energy_kj_per_mol": 7.4}

O=C(O)[C@@H]1C(=O)N[C@@H]1c1ccc(F)cc1:

{"conformer": "1", "shape": "O1-C2-O3-H16 1°; O1-C2-C4-C5 18°; N7-C8-C9-C10 155°", "relative_energy_kj_per_mol": 0.0}
{"conformer": "2", "shape": "O1-C2-O3-H16 -1°; O1-C2-C4-C5 -162°; N7-C8-C9-C10 163°", "relative_energy_kj_per_mol": 1.0}
{"conformer": "3", "shape": "O1-C2-O3-H16 -177°; O1-C2-C4-C5 153°; N7-C8-C9-C10 151°; hydrogen bond O3-H···O6 2.03 Å", "relative_energy_kj_per_mol": 1.4}

O=C(O)[C@@H]1C(=O)N[C@@H]1C(=O)O:

{"conformer": "1", "shape": "O1-C2-O3-H12 -171°; O1-C2-C4-C5 143°; N7-C8-C9-O10 -24°; C8-C9-O11-H16 174°; hydrogen bond O3-H···O6 2.06 Å", "relative_energy_kj_per_mol": 0.0}
{"conformer": "2", "shape": "O1-C2-O3-H12 -1°; O1-C2-C4-C5 66°; N7-C8-C9-O10 -174°; C8-C9-O11-H16 -180°", "relative_energy_kj_per_mol": 0.2}
{"conformer": "3", "shape": "O1-C2-O3-H12 -172°; O1-C2-C4-C5 145°; N7-C8-C9-O10 141°; C8-C9-O11-H16 -174°; hydrogen bond O3-H···O6 2.06 Å", "relative_energy_kj_per_mol": 3.5}
{"conformer": "4", "shape": "O1-C2-O3-H12 -1°; O1-C2-C4-C5 -128°; N7-C8-C9-O10 -168°; C8-C9-O11-H16 179°", "relative_energy_kj_per_mol": 4.3}

O=C(O)[C@@H]1C(=O)N[C@H]1C(=O)O:

{"conformer": "1", "shape": "O1-C2-O3-H12 -2°; O1-C2-C4-C5 86°; N7-C8-C9-O10 -7°; C8-C9-O11-H16 179°", "relative_energy_kj_per_mol": 0.0}
{"conformer": "2", "shape": "O1-C2-O3-H12 -2°; O1-C2-C4-C5 83°; N7-C8-C9-O10 133°; C8-C9-O11-H16 -179°", "relative_energy_kj_per_mol": 3.6}
{"conformer": "3", "shape": "O1-C2-O3-H12 -170°; O1-C2-C4-C5 135°; N7-C8-C9-O10 -4°; C8-C9-O11-H16 180°; hydrogen bond O3-H···O6 2.16 Å", "relative_energy_kj_per_mol": 7.3}
{"conformer": "4", "shape": "O1-C2-O3-H12 -1°; O1-C2-C4-C5 75°; N7-C8-C9-O10 -172°; C8-C9-O11-H16 -2°", "relative_energy_kj_per_mol": 13.5}

O=C(O)[C@@H]1NC(=O)[C@H]1C(F)F:

{"conformer": "1", "shape": "O1-C2-O3-H12 0°; O1-C2-C4-N5 -1°; C6-C8-C9-F10 173°", "relative_energy_kj_per_mol": 0.0}
{"conformer": "2", "shape": "O1-C2-O3-H12 0°; O1-C2-C4-N5 155°; C6-C8-C9-F10 -72°", "relative_energy_kj_per_mol": 10.7}
{"conformer": "3", "shape": "O1-C2-O3-H12 178°; O1-C2-C4-N5 -168°; C6-C8-C9-F10 170°", "relative_energy_kj_per_mol": 14.2}